Calculated enthalpies of isomers (isolated molecules, 298.15 K, from a machine-learned potential, ±1.9 kJ/mol)

C4H7NOS

isomer             enthalpy above the lowest of these (kJ/mol)
O=C1CCCN1S         0.0
NCC(=S)CC=O        88.5
NCC(=S)[C@@H]1CO1  183.9
O=CN1CCSC1         3.0

C12H13FO

isomer                           enthalpy above the lowest of these (kJ/mol)
OC[C@@H]1CCC=C1c1ccc(F)cc1       55.0
Cc1ccc([C@@H](C=O)/C=C/CF)cc1    96.7
Cc1ccc(/C=C/[C@@H](C=O)CF)cc1    85.0
C=CC[C@@H](O)/C=C/c1ccc(F)cc1    123.3
O=C(/C=C/CF)CCc1ccccc1           73.2
C=C[C@@H](O/C=C/CF)c1ccccc1      173.3
O=C1CC[C@@H](c2ccccc2)C[C@@H]1F  0.0
OC/C(=C\c1ccc(F)cc1)C1CC1        161.8
C=C(C)/C=C/[C@@H](O)c1ccc(F)cc1  109.7
C=C(/C=C/COC)c1ccc(F)cc1         165.3
C=C(/C=C/c1ccc(OC)cc1)CF         147.9
CC#CC[C@@H](CO)c1ccc(F)cc1       174.8

C8H16O2

isomer                    enthalpy above the lowest of these (kJ/mol)
CC(C)CC[C@@H](C)C(=O)O    0.0
CO/C=C/[C@@H](O)C(C)(C)C  167.3
CCOCOC1CCCC1              144.1
CC(=O)O[C@@H](C)C(C)(C)C  12.3
C=C(C)CC(O)(O)C(C)C       87.1
COC[C@@H]1CC[C@H]1CCO     220.8
OCC[C@@H]1CCCOCC1         145.6
C[C@@H]1C[C@H](CCO)CCO1   104.4
COCCCCCC(C)=O             133.5
CC(C)/C=C\OCCCO           182.4
OCCC[C@@H](CO)C1CC1       199.6